Reaction energies (computed, isolated molecules, 298.15 K, machine-learned potential, ±0.03 eV)

| reaction | type | heat of reaction (eV) |
| --- | --- | --- |
| CNS(=O)(=O)CBr + N ⇌ CNS(=O)(=O)CN + Br | exchange of bromine for amino | -0.010 |
| CNS(=O)(=O)CBr + Cl ⇌ CNS(=O)(=O)CCl + Br | exchange of bromine for chlorine | 0.106 |
| CNS(=O)(=O)CBr + ClCl ⇌ CNS(=O)(=O)C(Cl)Br + Cl | chlorination of a saturated carbon | -0.965 |
| CNS(=O)(=O)CBr + ClCl ⇌ O=S(=O)(CBr)NCCl + Cl | chlorination of a saturated carbon | -1.303 |
| CNS(=O)(=O)CC(C)=O + C ⇌ CC(C)=O + CNS(C)(=O)=O | exchange of groups with methane | 0.105 |
| CNS(=O)(=O)CC(C)=O + ClCl ⇌ CNS(=O)(=O)CC(=O)CCl + Cl | chlorination of a saturated carbon | -1.052 |
| CNS(=O)(=O)CC(C)=O + C#N ⇌ CNS(=O)(=O)CC(C)(O)C#N | addition of hydrogen cyanide to the carbonyl group | -0.454 |
| CNS(=O)(=O)CC(C)=O + C ⇌ CC=O + CCS(=O)(=O)NC | exchange of groups with methane | 0.365 |
| CNS(=O)(=O)CC(C)=O + [H][H] ⇌ CNS(=O)(=O)CC(C)O | hydrogenation of the C=O bond | -0.675 |
| CNS(=O)(=O)CC(C)=O + ClCl ⇌ CNS(=O)(=O)C(Cl)C(C)=O + Cl | chlorination of a saturated carbon | -0.977 |
| CNS(=O)(=O)CC(C)=O + NO ⇌ CNS(=O)(=O)CC(C)=NO + O | oxime formation | -0.500 |
| CNS(=O)(=O)CC(C)=O + CO ⇌ CNS(=O)(=O)CC(C)(O)OC | addition of methanol to the carbonyl group | -0.550 |
| CNS(=O)(=O)CC(C)C + C ⇌ CC(C)C + CNS(C)(=O)=O | exchange of groups with methane | 0.123 |
| CNS(=O)(=O)CC(C)C + C ⇌ CCC + CCS(=O)(=O)NC | exchange of groups with methane | 0.157 |
| CNS(=O)(=O)CC(C)C + ClCl ⇌ CC(C)CS(=O)(=O)NCCl + Cl | chlorination of a saturated carbon | -1.345 |
| CNS(=O)(=O)CC(C)C + ClCl ⇌ CNS(=O)(=O)CC(C)(C)Cl + Cl | chlorination of a saturated carbon | -1.346 |